Conformers (calculated, gas phase, atoms numbered as in the SMILES, hydrogens last, machine-learned potential, ±0.1 kcal/mol)

CC(=O)c1cccc2nnccc12

conformer	shape	ΔE (kcal/mol)
1	C1-C2-C4-C5 -11°	0.00
2	C1-C2-C4-C5 -144°	2.90

CC(=O)c1cccc2oncc12

conformer	shape	ΔE (kcal/mol)
1	C1-C2-C4-C5 -1°	0.00
2	C1-C2-C4-C5 -179°	2.10

CC(=O)c1cccc2scnc12

conformer	shape	ΔE (kcal/mol)
1	C1-C2-C4-C5 168°	0.00
2	C1-C2-C4-C5 180°	0.00

CC(=O)c1ccccc1C#CP(C)C

conformer	shape	ΔE (kcal/mol)
1	C1-C2-C4-C5 -157°	0.00
2	C1-C2-C4-C5 -154°	0.33
3	C1-C2-C4-C5 1°	0.89
4	C1-C2-C4-C5 18°	0.94

CC(=O)c1ccccc1C(=O)[C@H]1CC[C@H]2CCCCC[C@@H]21

conformer	shape	ΔE (kcal/mol)
1	C1-C2-C4-C5 -64°; C8-C9-C10-O11 136°; C9-C10-C12-C13 178°	0.00
2	C1-C2-C4-C5 -62°; C8-C9-C10-O11 134°; C9-C10-C12-C13 -178°	0.00
3	C1-C2-C4-C5 -11°; C8-C9-C10-O11 -62°; C9-C10-C12-C13 167°	0.60
4	C1-C2-C4-C5 -9°; C8-C9-C10-O11 -64°; C9-C10-C12-C13 162°	0.60
5	C1-C2-C4-C5 -111°; C8-C9-C10-O11 -165°; C9-C10-C12-C13 65°	1.95

CC(=O)c1ccccc1C(=O)[C@H]1CC[C@@H]2CCCCC[C@H]21

conformer	shape	ΔE (kcal/mol)
1	C1-C2-C4-C5 -82°; C8-C9-C10-O11 160°; C9-C10-C12-C13 169°	0.00
2	C1-C2-C4-C5 -18°; C8-C9-C10-O11 -53°; C9-C10-C12-C13 146°	0.31
3	C1-C2-C4-C5 -80°; C8-C9-C10-O11 159°; C9-C10-C12-C13 166°	0.32
4	C1-C2-C4-C5 -17°; C8-C9-C10-O11 -54°; C9-C10-C12-C13 146°	0.37
5	C1-C2-C4-C5 110°; C8-C9-C10-O11 167°; C9-C10-C12-C13 154°	1.36